Distorted molecules, calculated positions (Å) and forces (eV/Å, ±0.009). Atoms in the order of the SMILES, hydrogens last

**C#CCSSCCC=C**

Energy above the relaxed shape: 0.326 eV

Positions:
C1 0.306 1.222 -2.938
C2 -0.830 1.376 -2.483
C3 -2.118 1.634 -1.987
S4 -2.289 1.362 -0.172
S5 -2.139 -0.668 0.053
C6 -0.354 -0.992 0.230
C7 0.232 -0.396 1.466
C8 1.728 -0.610 1.586
C9 2.303 -1.378 2.466
H10 1.246 1.051 -3.380
H11 -2.493 2.620 -2.145
H12 -2.830 0.939 -2.433
H13 0.192 -0.567 -0.665
H14 -0.267 -2.066 0.164
H15 -0.220 -0.828 2.374
H16 0.049 0.703 1.514
H17 2.298 -0.107 0.770
H18 1.766 -1.822 3.247
H19 3.402 -1.513 2.436

Forces:
C1 -2.754 0.291 1.029
C2 4.011 -0.131 -1.619
C3 -1.662 -1.251 0.982
S4 0.168 -0.186 0.146
S5 -0.009 0.277 -0.232
C6 0.498 1.115 -1.641
C7 0.592 0.595 1.820
C8 -1.074 1.351 -2.593
C9 2.562 -0.209 0.125
H10 0.389 -0.069 -0.102
H11 0.010 0.836 -0.179
H12 -0.053 0.080 -0.087
H13 -0.745 -0.501 0.787
H14 0.019 -0.369 0.214
H15 -0.117 0.118 -0.326
H16 -0.097 -0.727 -0.251
H17 -0.186 -0.518 0.788
H18 -0.684 -0.732 0.951
H19 -0.865 0.028 0.188

Bond to hydrogen, length, relaxed length, force on H away from its neighbour:
C1–H10 1.053 1.062 0.401
C3–H11 1.067 1.090 0.796
C3–H12 1.090 1.088 0.019
C6–H13 1.131 1.088 -1.170
C6–H14 1.080 1.092 0.356
C7–H15 1.102 1.091 -0.267
C7–H16 1.115 1.092 -0.711
C8–H17 1.115 1.085 -0.905
C9–H18 1.047 1.083 1.371
C9–H19 1.108 1.081 -0.867

**NC[C@H]1C=CCC[C@@H]1CCl**

Energy above the relaxed shape: 1.071 eV

Positions:
N1 0.340 -2.377 0.833
C2 -0.666 -1.889 -0.025
C3 -0.696 -0.445 -0.295
C4 -1.400 0.095 0.923
C5 -1.063 1.228 1.542
C6 0.040 2.126 1.062
C7 0.492 1.754 -0.345
C8 0.658 0.243 -0.469
C9 1.386 -0.168 -1.733
Cl10 0.464 0.216 -3.226
H11 0.029 -2.019 1.728
H12 0.360 -3.384 0.913
H13 -1.607 -2.363 -0.072
H14 -0.234 -2.363 -1.166
H15 -1.311 -0.222 -1.174
H16 -2.231 -0.490 1.305
H17 -1.610 1.532 2.426
H18 0.884 2.064 1.756
H19 -0.298 3.164 1.092
H20 -0.248 2.094 -1.073
H21 1.431 2.257 -0.584
H22 1.306 -0.098 0.346
H23 2.331 0.359 -1.822
H24 1.573 -1.237 -1.757

Forces:
N1 0.029 0.630 2.058
C2 2.807 -3.223 -7.394
C3 -0.523 1.409 1.166
C4 -0.141 1.006 0.127
C5 -0.068 0.034 0.118
C6 -0.002 0.017 0.007
C7 -0.043 -0.027 0.004
C8 0.080 -0.147 0.035
C9 -0.011 -0.086 -0.028
Cl10 -0.005 0.011 0.020
H11 0.675 -0.261 0.753
H12 -0.208 0.073 -0.203
H13 -1.406 -0.230 0.838
H14 -1.219 1.063 2.486
H15 0.022 -0.313 0.037
H16 0.009 0.014 -0.033
H17 0.036 -0.001 0.028
H18 -0.001 -0.002 -0.002
H19 0.001 -0.008 -0.003
H20 -0.006 0.004 -0.006
H21 -0.009 -0.018 -0.006
H22 0.000 0.010 -0.010
H23 0.017 0.034 0.004
H24 -0.036 0.010 0.005

Bond to hydrogen, length, relaxed length, force on H away from its neighbour:
N1–H11 1.013 1.013 0.366
N1–H12 1.010 1.010 -0.093
C2–H13 1.055 1.097 1.320
C2–H14 1.309 1.091 -2.954
C3–H15 1.096 1.096 -0.106
C4–H16 1.086 1.086 -0.026
C5–H17 1.083 1.083 0.004
C6–H18 1.094 1.094 -0.002
C6–H19 1.092 1.092 -0.008
C7–H20 1.092 1.092 0.009
C7–H21 1.092 1.092 -0.015
C8–H22 1.096 1.096 -0.011
C9–H23 1.086 1.086 0.031
C9–H24 1.085 1.085 -0.016

**CS(=O)(=O)O[C@H]1CCC[C@H]1C#N**

Energy above the relaxed shape: 4.641 eV

Positions:
C1 2.553 1.408 -0.547
S2 1.675 0.441 -1.590
O3 2.498 -0.568 -2.239
O4 0.850 1.378 -2.457
O5 0.531 -0.205 -0.461
C6 -0.669 0.430 -0.187
C7 -1.817 -0.278 -0.829
C8 -1.866 -1.652 -0.029
C9 -1.081 -1.462 1.405
C10 -0.726 0.130 1.270
C11 0.408 0.550 1.971
N12 1.416 0.919 2.629
H13 3.314 1.824 -1.336
H14 3.251 0.735 0.140
H15 2.053 2.143 -0.143
H16 -0.440 1.478 -0.578
H17 -1.750 -0.386 -1.852
H18 -2.597 0.337 -0.662
H19 -2.703 -1.928 0.077
H20 -1.486 -2.447 -0.436
H21 -0.184 -1.951 1.506
H22 -1.779 -1.636 2.281
H23 -1.518 0.895 1.666

Forces:
C1 7.660 -3.739 -1.825
S2 -4.857 0.304 -3.303
O3 -1.593 1.266 1.783
O4 2.327 -2.680 2.365
O5 4.637 -1.870 -2.971
C6 1.418 1.704 -1.845
C7 2.359 -2.662 2.297
C8 9.330 7.586 1.834
C9 -4.037 3.691 -1.259
C10 -3.963 0.794 1.462
C11 8.590 2.757 5.449
N12 -6.621 -2.392 -4.361
H13 -1.207 -0.312 1.500
H14 -1.904 1.535 -1.092
H15 -2.708 3.493 2.363
H16 -1.397 -0.750 1.130
H17 0.609 -0.327 -2.134
H18 -3.244 1.543 0.831
H19 -11.899 -3.050 2.215
H20 3.060 -3.810 -3.115
H21 1.851 -1.423 0.001
H22 1.033 0.204 -1.048
H23 0.557 -1.860 -0.274

Bond to hydrogen, length, relaxed length, force on H away from its neighbour:
C1–H13 1.172 1.086 -1.904
C1–H14 1.188 1.084 -2.619
C1–H15 0.976 1.086 4.994
C6–H16 1.142 1.086 -1.356
C7–H17 1.031 1.086 2.192
C7–H18 1.007 1.091 3.592
C8–H19 0.888 1.088 12.432
C8–H20 0.971 1.087 5.625
C9–H21 1.027 1.087 2.295
C9–H22 1.134 1.087 -1.477
C10–H23 1.170 1.092 -1.686

**O=C=CCc1ccncc1**

Energy above the relaxed shape: 1.844 eV

Positions:
O1 -0.554 0.633 -4.189
C2 -0.950 0.466 -3.038
C3 -1.248 0.473 -1.866
C4 -0.544 1.176 -0.747
C5 0.040 0.323 0.361
C6 0.757 -0.876 -0.075
C7 1.319 -1.772 0.942
N8 1.274 -1.440 2.203
C9 0.583 -0.268 2.564
C10 0.048 0.516 1.660
H11 -2.188 -0.205 -1.627
H12 -1.272 1.797 -0.155
H13 0.171 1.754 -1.150
H14 0.799 -1.209 -1.093
H15 1.868 -2.630 0.581
H16 0.534 -0.144 3.614
H17 -0.453 1.385 2.065

Forces:
O1 -1.702 -1.055 4.107
C2 4.150 1.633 -11.701
C3 -4.523 -2.353 8.236
C4 -3.301 -0.963 3.069
C5 2.510 -4.553 -6.075
C6 -0.597 -0.035 2.512
C7 -0.919 2.832 -2.540
N8 -0.831 0.964 1.841
C9 3.091 -5.063 0.388
C10 -2.412 4.117 2.187
H11 1.969 1.452 -0.353
H12 0.440 -0.002 -1.099
H13 2.510 2.265 -1.195
H14 -0.050 0.226 -0.412
H15 -0.025 -0.241 0.434
H16 -0.085 0.454 0.674
H17 -0.227 0.322 -0.073

Bond to hydrogen, length, relaxed length, force on H away from its neighbour:
C3–H11 1.183 1.080 -2.467
C4–H12 1.125 1.090 -0.864
C4–H13 1.004 1.090 3.572
C6–H14 1.072 1.081 0.319
C7–H15 1.081 1.083 0.034
C9–H16 1.058 1.083 0.726
C10–H17 1.082 1.082 0.336

**N#C[C@](N)(CC(N)=O)OC(F)(F)F**

Energy above the relaxed shape: 1.371 eV

Positions:
N1 -1.378 1.850 2.521
C2 -1.182 1.078 1.652
C3 -0.853 0.100 0.640
N4 -1.684 -1.052 0.884
C5 0.584 -0.316 0.675
C6 0.998 -1.315 -0.345
N7 2.310 -1.327 -0.626
O8 0.234 -2.105 -0.740
O9 -1.396 0.684 -0.723
C10 -0.518 1.616 -1.176
F11 -1.295 2.166 -2.165
F12 0.611 1.162 -1.791
F13 -0.123 2.568 -0.298
H14 -2.601 -0.847 0.869
H15 -1.480 -1.816 0.284
H16 1.236 0.617 0.643
H17 0.809 -0.771 1.800
H18 2.897 -0.427 -0.488
H19 2.593 -1.855 -1.392

Forces:
N1 0.326 -1.650 -1.852
C2 -0.276 2.365 2.456
C3 -2.786 -2.369 -1.063
N4 3.652 0.271 0.728
C5 2.199 1.684 3.133
C6 1.670 2.064 1.686
N7 2.290 3.445 1.138
O8 -2.623 -3.171 -2.014
O9 3.495 -0.119 2.552
C10 -2.108 0.799 -2.508
F11 1.529 0.588 0.632
F12 -0.937 0.101 0.944
F13 -0.427 -1.052 -0.841
H14 -3.766 1.009 0.046
H15 0.471 -0.410 -0.582
H16 -0.718 -1.174 0.003
H17 -0.770 1.041 -2.906
H18 -1.644 -2.305 -0.253
H19 0.423 -1.116 -1.298

Bond to hydrogen, length, relaxed length, force on H away from its neighbour:
N4–H14 0.940 1.009 3.894
N4–H15 0.993 1.013 0.764
C5–H16 1.139 1.087 -1.373
C5–H17 1.234 1.091 -3.173
N7–H18 1.083 1.001 -2.838
N7–H19 0.972 1.006 1.752

**OOC/C=C/C1CCC1**

Energy above the relaxed shape: 0.232 eV

Positions:
O1 1.893 -2.988 -1.281
O2 0.548 -3.370 -1.697
C3 -0.379 -2.847 -0.720
C4 -0.555 -1.390 -0.876
C5 -0.183 -0.546 0.114
C6 -0.331 0.930 -0.004
C7 0.901 1.832 0.316
C8 -0.016 2.802 1.026
C9 -1.053 1.692 1.224
H10 1.953 -2.088 -1.668
H11 -1.300 -3.432 -0.988
H12 -0.073 -3.169 0.276
H13 -1.000 -1.058 -1.760
H14 0.257 -0.930 1.016
H15 -0.800 1.234 -0.914
H16 1.456 2.159 -0.524
H17 1.588 1.337 1.000
H18 0.352 3.296 1.905
H19 -0.419 3.557 0.329
H20 -0.847 1.161 2.168
H21 -2.089 1.891 1.120

Forces:
O1 -0.314 0.699 -0.313
O2 0.107 0.053 0.307
C3 -0.504 -1.417 -0.811
C4 0.853 -0.129 2.589
C5 -0.534 0.251 -1.696
C6 0.014 0.139 2.207
C7 -0.379 -0.884 0.200
C8 -0.760 0.885 -0.384
C9 1.600 -1.138 -0.371
H10 -0.011 -0.668 0.295
H11 0.637 0.620 0.219
H12 0.098 0.246 -0.023
H13 -0.551 0.642 -1.281
H14 0.137 -0.165 0.281
H15 -0.252 0.075 -0.684
H16 0.584 0.482 -0.838
H17 -0.083 -0.098 0.107
H18 0.170 0.283 0.371
H19 0.284 -0.204 0.259
H20 -0.203 0.045 -0.402
H21 -0.893 0.284 -0.032

Bond to hydrogen, length, relaxed length, force on H away from its neighbour:
O1–H10 0.982 0.965 -0.730
C3–H11 1.124 1.091 -0.897
C3–H12 1.091 1.092 -0.066
C4–H13 1.044 1.087 1.524
C5–H14 1.075 1.089 0.351
C6–H15 1.068 1.092 0.715
C7–H16 1.059 1.087 1.120
C7–H17 1.089 1.090 0.059
C8–H18 1.073 1.087 0.492
C8–H19 1.104 1.088 -0.407
C9–H20 1.103 1.090 -0.404
C9–H21 1.060 1.087 0.929